Calculated electron affinities of radicals (isolated molecules, 298.15 K, ±2 kJ/mol)

{"radical": "[CH2]C(=O)Nc1ccc(Cc2ccccc2)cn1", "anion": "[CH2-]C(=O)Nc1ccc(Cc2ccccc2)cn1", "electron_affinity_kj_per_mol": 198}
{"radical": "CC(=O)[N]c1ccc(Cc2ccccc2)cn1", "anion": "CC(=O)[N-]c1ccc(Cc2ccccc2)cn1", "electron_affinity_kj_per_mol": 281}
{"radical": "[CH2]C(=O)Nc1ccc(Cc2ccccc2)nc1", "anion": "[CH2-]C(=O)Nc1ccc(Cc2ccccc2)nc1", "electron_affinity_kj_per_mol": 205}
{"radical": "CC(=O)[N]c1ccc(Cc2ccccc2)nc1", "anion": "CC(=O)[N-]c1ccc(Cc2ccccc2)nc1", "electron_affinity_kj_per_mol": 281}
{"radical": "[CH2]C(=O)Nc1ccc(Cl)cn1", "anion": "[CH2-]C(=O)Nc1ccc(Cl)cn1", "electron_affinity_kj_per_mol": 213}
{"radical": "CC(=O)[N]c1ccc(Cl)cn1", "anion": "CC(=O)[N-]c1ccc(Cl)cn1", "electron_affinity_kj_per_mol": 291}
{"radical": "[CH2]C(=O)Nc1ccc(F)cn1", "anion": "[CH2-]C(=O)Nc1ccc(F)cn1", "electron_affinity_kj_per_mol": 204}
{"radical": "CC(=O)[N]c1ccc(F)cn1", "anion": "CC(=O)[N-]c1ccc(F)cn1", "electron_affinity_kj_per_mol": 290}